Computed conformers (isolated molecules, atoms numbered as in the SMILES, hydrogens last, from a machine-learned potential, ±0.1 kcal/mol)

**CP(C)[C@@]12CCCN[C@@]1(S(=O)(=O)c1ncsn1)C[C@@H](NN)CC2**

conformer: shape | relative energy (kcal/mol)
- 1: C1-P2-C4-C5 32°; N8-C9-S10-O11 -173°; C9-S10-C13-N14 112°; C18-C19-N20-N21 -73°; C19-N20-N21-H42 161°; P2 on C4 axial; C23 on C4 equatorial; S10 on C9 axial; C18 on C9 equatorial; P2 on C4 axial; C5 on C4 equatorial; N8 on C9 equatorial; S10 on C9 axial; N20 on C19 equatorial | 0.00
- 2: C1-P2-C4-C5 69°; N8-C9-S10-O11 -91°; C9-S10-C13-N14 89°; C18-C19-N20-N21 63°; C19-N20-N21-H42 -21° | 0.29
- 3: C1-P2-C4-C5 -73°; N8-C9-S10-O11 -173°; C9-S10-C13-N14 -63°; C18-C19-N20-N21 66°; C19-N20-N21-H42 87°; P2 on C4 axial; C23 on C4 equatorial; S10 on C9 axial; C18 on C9 equatorial; P2 on C4 axial; C5 on C4 equatorial; N8 on C9 equatorial; S10 on C9 axial; N20 on C19 equatorial | 0.44
- 4: C1-P2-C4-C5 148°; N8-C9-S10-O11 -38°; C9-S10-C13-N14 110°; C18-C19-N20-N21 -72°; C19-N20-N21-H42 -81°; P2 on C4 axial; C23 on C4 equatorial; S10 on C9 axial; C18 on C9 equatorial; P2 on C4 axial; C5 on C4 equatorial; N8 on C9 equatorial; S10 on C9 axial; N20 on C19 equatorial | 0.99
- 5: C1-P2-C4-C5 33°; N8-C9-S10-O11 37°; C9-S10-C13-N14 -89°; C18-C19-N20-N21 -171°; C19-N20-N21-H42 158° | 1.22

**CP(C)[C@@]12CCCN[C@@]1(S(=O)(=O)c1ncsn1)C[C@H](NN)CC2**

- 1: C1-P2-C4-C5 36°; N8-C9-S10-O11 37°; C9-S10-C13-N14 88°; C18-C19-N20-N21 64°; C19-N20-N21-H42 28° | 0.00
- 2: C1-P2-C4-C5 145°; N8-C9-S10-O11 167°; C9-S10-C13-N14 -81°; C18-C19-N20-N21 53°; C19-N20-N21-H42 -105°; hydrogen bond N20-H···O11 2.08 Å | 0.22
- 3: C1-P2-C4-C5 91°; N8-C9-S10-O11 175°; C9-S10-C13-N14 -60°; C18-C19-N20-N21 49°; C19-N20-N21-H42 139°; hydrogen bond N8-H···N14 2.28 Å; hydrogen bond N20-H···O11 2.06 Å | 0.30
- 4: C1-P2-C4-C5 -70°; N8-C9-S10-O11 -180°; C9-S10-C13-N14 130°; C18-C19-N20-N21 163°; C19-N20-N21-H42 39°; hydrogen bond N8-H···N17 2.25 Å; hydrogen bond N20-H···O11 2.06 Å | 2.22
- 5: C1-P2-C4-C5 27°; N8-C9-S10-O11 49°; C9-S10-C13-N14 103°; C18-C19-N20-N21 175°; C19-N20-N21-H42 -153° | 2.59

**CP(C)[C@@]12CCCN[C@]1(S(=O)(=O)c1ncsn1)C[C@@H](NN)CC2**

- 1: C1-P2-C4-C5 -19°; N8-C9-S10-O11 81°; C9-S10-C13-N14 65°; C18-C19-N20-N21 -169°; C19-N20-N21-H42 87°; P2 on C4 equatorial; C23 on C4 axial; S10 on C9 axial; C18 on C9 equatorial; P2 on C4 axial; C5 on C4 equatorial; N8 on C9 axial; S10 on C9 equatorial; N20 on C19 equatorial | 0.00
- 2: C1-P2-C4-C5 -28°; N8-C9-S10-O11 -166°; C9-S10-C13-N14 73°; C18-C19-N20-N21 59°; C19-N20-N21-H42 86°; P2 on C4 equatorial; C23 on C4 axial; S10 on C9 axial; C18 on C9 equatorial; P2 on C4 axial; C5 on C4 equatorial; N8 on C9 axial; S10 on C9 equatorial; N20 on C19 equatorial | 2.22
- 3: C1-P2-C4-C5 -30°; N8-C9-S10-O11 -154°; C9-S10-C13-N14 -74°; C18-C19-N20-N21 -167°; C19-N20-N21-H42 -87°; P2 on C4 equatorial; C23 on C4 axial; S10 on C9 axial; C18 on C9 equatorial; P2 on C4 axial; C5 on C4 equatorial; N8 on C9 axial; S10 on C9 equatorial; N20 on C19 equatorial | 3.13
- 4: C1-P2-C4-C5 -28°; N8-C9-S10-O11 -164°; C9-S10-C13-N14 -174°; C18-C19-N20-N21 58°; C19-N20-N21-H42 -90°; P2 on C4 equatorial; C23 on C4 axial; S10 on C9 axial; C18 on C9 equatorial; P2 on C4 axial; C5 on C4 equatorial; N8 on C9 axial; S10 on C9 equatorial; N20 on C19 equatorial; hydrogen bond N8-H···N17 2.16 Å | 3.61
- 5: C1-P2-C4-C5 61°; N8-C9-S10-O11 -22°; C9-S10-C13-N14 -52°; C18-C19-N20-N21 -75°; C19-N20-N21-H42 89°; P2 on C4 equatorial; C23 on C4 axial; S10 on C9 axial; C18 on C9 equatorial; P2 on C4 axial; C5 on C4 equatorial; N8 on C9 axial; S10 on C9 equatorial; N20 on C19 equatorial | 5.90